**Computed reaction enthalpies from bond strengths (gas phase, 298.15 K, bond dissociation enthalpies in kJ/mol, ±3 kJ/mol)**

CNC(=O)c1cccc(NC(C)=O)c1 + CCl → C + CC(=O)Nc1cccc(C(=O)NCCl)c1; broken H-C in CNC(=O)c1cccc(NC(C)=O)c1 389.5, C-Cl in CCl 349.7; formed H-C in C 438.0, C-Cl in CC(=O)Nc1cccc(C(=O)NCCl)c1 323.9; ΔH 739.2 - 761.9 = -22.7 kJ/mol

CNC(=O)c1cccc(OC(C)=O)c1 + CCl → C + CNC(=O)c1cccc(OC(C)=O)c1Cl; broken H-C in CNC(=O)c1cccc(OC(C)=O)c1 461.3, C-Cl in CCl 349.7; formed H-C in C 438.0, C-Cl in CNC(=O)c1cccc(OC(C)=O)c1Cl 381.0; ΔH 811.0 - 819.0 = -8.0 kJ/mol

CNC(=O)c1cccc([N+](=O)[O-])c1 + ClCl → CNC(=O)c1cc(Cl)cc([N+](=O)[O-])c1 + Cl; broken C-H in CNC(=O)c1cccc([N+](=O)[O-])c1 475.4, Cl-Cl in ClCl 242.0; formed C-Cl in CNC(=O)c1cc(Cl)cc([N+](=O)[O-])c1 401.6, H-Cl in Cl 431.1; ΔH 717.4 - 832.7 = -115.3 kJ/mol

COC(=O)CNC(=O)c1cccc(C(C)(C)C)c1 + F → CC(C)(C)c1cccc(C(=O)NCF)c1 + COC=O; broken C-C in COC(=O)CNC(=O)c1cccc(C(C)(C)C)c1 364.7, F-H in F 570.3; formed C-F in CC(C)(C)c1cccc(C(=O)NCF)c1 455.0, C-H in COC=O 415.9; ΔH 935.0 - 870.9 = 64.1 kJ/mol